Calculated acidities (isolated molecules, 298.15 K, ±0.5 kcal/mol)

CCc1cc(S)ccn1

ion formed,atom,deprotonation enthalpy (kcal/mol)
CCc1cc([S-])ccn1,S,332.4

CC(O)O

ion formed,atom,deprotonation enthalpy (kcal/mol)
CC([O-])O,O,365.8

C#CCC=CCC=O

ion formed,atom,deprotonation enthalpy (kcal/mol)
C#CCC=C[CH-]C=O,C,348.4
[C-]#CCC=CCC=O,C,373.3

NC(=O)CC(O)C(O)F

ion formed,atom,deprotonation enthalpy (kcal/mol)
NC(=O)CC(O)C([O-])F,O,339.1
NC(=O)CC([O-])C(O)F,O,340.5
[NH-]C(=O)CC(O)C(O)F,N,341.5
NC(=O)[CH-]C(O)C(O)F,C,354.2

C=CNC(C#N)C(=O)O

ion formed,atom,deprotonation enthalpy (kcal/mol)
C=CNC(C#N)C(=O)[O-],O,320.5
C=CN[C-](C#N)C(=O)O,C,333.6
C=C[N-]C(C#N)C(=O)O,N,338.5